**Proton affinities (computed, gas phase, 298.15 K, ±1.9 kJ/mol)**

CC(=O)COB(O)O:

ion formed	atom	proton affinity (kJ/mol)
CC(=[OH+])COB(O)O	O	845.4
CC(=O)C[OH+]B(O)O	O	822.6
CC(=O)COB(O)[OH2+]	O	784.2

CC(=O)NCOB(O)O:

ion formed	atom	proton affinity (kJ/mol)
CC(=[OH+])NCOB(O)O	O	884.2
CC(=O)NC[OH+]B(O)O	O	810.0

CCCOB(O)O:

ion formed	atom	proton affinity (kJ/mol)
CCC[OH+]B(O)O	O	804.3
CCCOB(O)[OH2+]	O	767.2

COB(O)O:

ion formed	atom	proton affinity (kJ/mol)
C[OH+]B(O)O	O	783.2
COB(O)[OH2+]	O	757.0